**Calculated conformers (isolated molecules, atoms numbered as in the SMILES, hydrogens last, machine-learned potential, ±0.4 kJ/mol)**

CC(C)(C)c1c(/C=C\O)cccc1C[C@@H]1CCCCNC1

conformer	shape	relative energy (kJ/mol)
1	C1-C2-C5-C6 166°; C5-C6-C7-C8 98°; C7-C8-O9-H33 4°; C12-C13-C14-C15 102°; C13-C14-C15-C16 -59°	0.00
2	C1-C2-C5-C6 168°; C5-C6-C7-C8 102°; C7-C8-O9-H33 4°; C12-C13-C14-C15 100°; C13-C14-C15-C16 -64°	4.41
3	C1-C2-C5-C6 108°; C5-C6-C7-C8 129°; C7-C8-O9-H33 1°; C12-C13-C14-C15 -58°; C13-C14-C15-C16 -58°	6.07
4	C1-C2-C5-C6 48°; C5-C6-C7-C8 100°; C7-C8-O9-H33 4°; C12-C13-C14-C15 102°; C13-C14-C15-C16 -64°	8.79
5	C1-C2-C5-C6 -164°; C5-C6-C7-C8 140°; C7-C8-O9-H33 -176°; C12-C13-C14-C15 -105°; C13-C14-C15-C16 -171°	13.82

C=CCCO

conformer	shape	relative energy (kJ/mol)
1	C1-C2-C3-C4 108°; C2-C3-C4-O5 -63°; C3-C4-O5-H13 49°	0.00
2	C1-C2-C3-C4 -12°; C2-C3-C4-O5 -66°; C3-C4-O5-H13 50°	5.20
3	C1-C2-C3-C4 121°; C2-C3-C4-O5 64°; C3-C4-O5-H13 -175°	5.72
4	C1-C2-C3-C4 117°; C2-C3-C4-O5 178°; C3-C4-O5-H13 177°	6.06
5	C1-C2-C3-C4 116°; C2-C3-C4-O5 176°; C3-C4-O5-H13 64°	6.23

OCCC1C=CCC=C1

conformer	shape	relative energy (kJ/mol)
1	H10-O1-C2-C3 -61°; O1-C2-C3-C4 72°; C2-C3-C4-C5 -65°	0.00
2	H10-O1-C2-C3 178°; O1-C2-C3-C4 59°; C2-C3-C4-C5 -174°	4.51
3	H10-O1-C2-C3 -178°; O1-C2-C3-C4 180°; C2-C3-C4-C5 -63°	5.00
4	H10-O1-C2-C3 70°; O1-C2-C3-C4 -62°; C2-C3-C4-C5 -62°	6.83
5	H10-O1-C2-C3 61°; O1-C2-C3-C4 174°; C2-C3-C4-C5 64°	7.49

C[C@@H]1CCN(C(=O)O)C1

conformer	shape	relative energy (kJ/mol)
1	C4-N5-C6-O7 2°; N5-C6-O8-H18 -180°	0.00
2	C4-N5-C6-O7 -179°; N5-C6-O8-H18 -180°	0.03
3	C4-N5-C6-O7 -179°; N5-C6-O8-H18 180°	1.79
4	C4-N5-C6-O7 1°; N5-C6-O8-H18 4°	27.89
5	C4-N5-C6-O7 -176°; N5-C6-O8-H18 3°	28.02

CC#CC=C=CCC(C)=O

conformer	shape	relative energy (kJ/mol)
1	C5-C6-C7-C8 105°; C6-C7-C8-C9 -80°	0.00
2	C5-C6-C7-C8 129°; C6-C7-C8-C9 -173°	1.33
3	C5-C6-C7-C8 -113°; C6-C7-C8-C9 83°	1.81
4	C5-C6-C7-C8 -10°; C6-C7-C8-C9 -72°	2.64
5	C5-C6-C7-C8 112°; C6-C7-C8-C9 46°	5.00

NS(=O)(=O)[C@@H]1CC[C@@H]([N+](=O)[O-])SC1

conformer	shape	relative energy (kJ/mol)
1	H14-N1-S2-O3 124°; N1-S2-C5-C6 -175°; C7-C8-N9-O10 -67°; S2 on C5 equatorial; N9 on C8 equatorial	0.00
2	H14-N1-S2-O3 -3°; N1-S2-C5-C6 63°; C7-C8-N9-O10 112°; S2 on C5 equatorial; N9 on C8 equatorial	0.77
3	H14-N1-S2-O3 -1°; N1-S2-C5-C6 64°; C7-C8-N9-O10 -127°	8.75
4	H14-N1-S2-O3 121°; N1-S2-C5-C6 -170°; C7-C8-N9-O10 54°	9.15
5	H14-N1-S2-O3 -126°; N1-S2-C5-C6 -60°; C7-C8-N9-O10 53°	9.87